Conformers (computed, gas phase, atoms numbered as in the SMILES, hydrogens last, from a machine-learned potential, ±0.1 kcal/mol)

C#CCC[C@@H](Br)C=O:

| conformer | shape | relative energy (kcal/mol) |
| --- | --- | --- |
| 1 | C2-C3-C4-C5 58°; C3-C4-C5-Br6 65°; C4-C5-C7-O8 4° | 0.00 |
| 2 | C2-C3-C4-C5 -60°; C3-C4-C5-Br6 172°; C4-C5-C7-O8 -3° | 0.28 |
| 3 | C2-C3-C4-C5 59°; C3-C4-C5-Br6 63°; C4-C5-C7-O8 116° | 0.87 |
| 4 | C2-C3-C4-C5 178°; C3-C4-C5-Br6 66°; C4-C5-C7-O8 3° | 1.34 |
| 5 | C2-C3-C4-C5 -65°; C3-C4-C5-Br6 173°; C4-C5-C7-O8 114° | 1.53 |

CSc1n[nH]c(SC)n1:

| conformer | shape | relative energy (kcal/mol) |
| --- | --- | --- |
| 1 | C1-S2-C3-N4 0°; N5-C6-S7-C8 180° | 0.00 |
| 2 | C1-S2-C3-N4 179°; N5-C6-S7-C8 180° | 0.87 |

C[Si](C)(C)[C@@H]1CCC=C[C@H]1[SiH3]:

| conformer | shape | relative energy (kcal/mol) |
| --- | --- | --- |
| 1 | C1-Si2-C5-C6 81° | 0.00 |
| 2 | C1-Si2-C5-C6 58° | 1.04 |

OB(O)[C@@H]1CC[C@@H]2CCC[C@@H]2C1:

| conformer | shape | relative energy (kcal/mol) |
| --- | --- | --- |
| 1 | H13-O1-B2-O3 179°; O1-B2-O3-H14 0°; O1-B2-C4-C5 16° | 0.00 |
| 2 | H13-O1-B2-O3 179°; O1-B2-O3-H14 1°; O1-B2-C4-C5 170° | 0.03 |
| 3 | H13-O1-B2-O3 1°; O1-B2-O3-H14 1°; O1-B2-C4-C5 -10°; B2 on C4 axial; C8 on C7 equatorial; C10 on C11 axial | 0.39 |
| 4 | H13-O1-B2-O3 -1°; O1-B2-O3-H14 1°; O1-B2-C4-C5 32° | 2.64 |
| 5 | H13-O1-B2-O3 1°; O1-B2-O3-H14 -1°; O1-B2-C4-C5 -164° | 3.14 |

OB(O)[C@@H]1CC[C@@H]2CCC[C@H]2C1:

| conformer | shape | relative energy (kcal/mol) |
| --- | --- | --- |
| 1 | H13-O1-B2-O3 180°; O1-B2-O3-H14 -179°; O1-B2-C4-C5 156°; B2 on C4 axial; C8 on C7 equatorial; C10 on C11 equatorial | 0.00 |
| 2 | H13-O1-B2-O3 1°; O1-B2-O3-H14 -1°; O1-B2-C4-C5 -26°; B2 on C4 axial; C8 on C7 equatorial; C10 on C11 equatorial | 0.61 |

OB(O)[C@@H]1CC[C@H]2CCC[C@@H]2C1:

| conformer | shape | relative energy (kcal/mol) |
| --- | --- | --- |
| 1 | H13-O1-B2-O3 180°; O1-B2-O3-H14 1°; O1-B2-C4-C5 131°; B2 on C4 equatorial; C8 on C7 equatorial; C10 on C11 equatorial | 0.00 |
| 2 | H13-O1-B2-O3 0°; O1-B2-O3-H14 0°; O1-B2-C4-C5 -171°; B2 on C4 equatorial; C8 on C7 equatorial; C10 on C11 equatorial | 3.16 |
| 3 | H13-O1-B2-O3 0°; O1-B2-O3-H14 0°; O1-B2-C4-C5 126°; B2 on C4 equatorial; C8 on C7 equatorial; C10 on C11 equatorial | 3.19 |
| 4 | H13-O1-B2-O3 0°; O1-B2-O3-H14 -1°; O1-B2-C4-C5 72°; B2 on C4 equatorial; C8 on C7 equatorial; C10 on C11 equatorial | 3.31 |
| 5 | H13-O1-B2-O3 1°; O1-B2-O3-H14 -1°; O1-B2-C4-C5 -30° | 9.12 |